**Reaction energies, calculated (isolated molecules, 298.15 K, from a machine-learned potential, ±0.6 kcal/mol)**

reaction,type,ΔH (kcal/mol),ΔG (kcal/mol)
CC(N)(S)C#N + chlorine (ClCl) -> N#CC(N)(S)CCl + hydrogen chloride (Cl),chlorination of a saturated carbon,-27.0,-26.4
CC(N)(S)C#N + water (O) -> CC(N)(S)C(N)=O,addition of water to the C≡N bond,-23.9,-12.2
C#CCC=NCCC=C + hydrogen chloride (Cl) -> C#CCC=NCCCCCl,addition of hydrogen chloride to the C=C bond,-15.0,-4.0
C#CCC=NCCC=C + water (O) -> C#CCC=NCCCCO,addition of water to the C=C bond,-10.8,1.4
acetamidocyclopentane (CC(=O)NC1CCCC1) + methane (C) -> ethane (CC) + O=CNC1CCCC1,exchange of groups with methane,8.8,8.7
acetamidocyclopentane (CC(=O)NC1CCCC1) + chlorine (ClCl) -> O=C(CCl)NC1CCCC1 + hydrogen chloride (Cl),chlorination of a saturated carbon,-27.4,-26.2
C#CCC(C)(C)CC + hydrogen ([H][H]) -> C=CCC(C)(C)CC,hydrogenation of the C#C bond to C=C,-38.7,-29.9
C#CCC(C)(C)CC + methane (C) -> C#CCC(C)CC + ethane (CC),exchange of groups with methane,5.0,3.7